Bonds broken and formed, computed (gas phase, 298.15 K, bond dissociation enthalpies in kcal/mol, machine-learned potential, ±0.5 kcal/mol):

CC1CCNC(C)C1 + F (hydrogen fluoride) -> CF (fluoromethane) + CC1CCCCN1; broken C-C in CC1CCNC(C)C1 89.8, F-H in F (hydrogen fluoride) 136.3; formed C-F in CF (fluoromethane) 110.3, C-H in CC1CCCCN1 99.5; ΔH 226.1 - 209.8 = 16.3 kcal/mol